Calculated effects of one substituent (isolated molecules, 298.15 K, ±0.5 kcal/mol)

Bond dissociation enthalpy:

| substituent | molecule | product | bond dissociation enthalpy (kcal/mol) |
| --- | --- | --- | --- |
| vinyl | C=CCC(=O)Nc1cccc(C2CC2)c1 | C=CCC(=O)Nc1cc[c]c(C2CC2)c1 + [H] | 112.8 |
| trifluoromethyl | O=C(CC(F)(F)F)Nc1cccc(C2CC2)c1 | O=C(CC(F)(F)F)Nc1cc[c]c(C2CC2)c1 + [H] | 112.3 |
| aminomethyl | NCCC(=O)Nc1cccc(C2CC2)c1 | NCCC(=O)Nc1cc[c]c(C2CC2)c1 + [H] | 113.5 |
| cyano | N#CCC(=O)Nc1cccc(C2CC2)c1 | N#CCC(=O)Nc1cc[c]c(C2CC2)c1 + [H] | 113.2 |
| tert-butyl | CC(C)(C)CC(=O)Nc1cccc(C2CC2)c1 | CC(C)(C)CC(=O)Nc1cc[c]c(C2CC2)c1 + [H] | 112.8 |
| ethyl | CCCC(=O)Nc1cccc(C2CC2)c1 | CCCC(=O)Nc1cc[c]c(C2CC2)c1 + [H] | 113.2 |
| methyl | CCC(=O)Nc1cccc(C2CC2)c1 | CCC(=O)Nc1cc[c]c(C2CC2)c1 + [H] | 112.9 |
| methoxycarbonyl | COC(=O)CC(=O)Nc1cccc(C2CC2)c1 | COC(=O)CC(=O)Nc1cc[c]c(C2CC2)c1 + [H] | 113.2 |
| mercapto | O=C(CS)Nc1cccc(C2CC2)c1 | O=C(CS)Nc1cc[c]c(C2CC2)c1 + [H] | 112.8 |
| nitro | O=C(C[N+](=O)[O-])Nc1cccc(C2CC2)c1 | O=C(C[N+](=O)[O-])Nc1cc[c]c(C2CC2)c1 + [H] | 112.9 |
| chloro | O=C(CCl)Nc1cccc(C2CC2)c1 | O=C(CCl)Nc1cc[c]c(C2CC2)c1 + [H] | 113.2 |
| hydroxymethyl | O=C(CCO)Nc1cccc(C2CC2)c1 | O=C(CCO)Nc1cc[c]c(C2CC2)c1 + [H] | 112.9 |
| hydroxy | O=C(CO)Nc1cccc(C2CC2)c1 | O=C(CO)Nc1cc[c]c(C2CC2)c1 + [H] | 113.6 |
| H | CC(=O)Nc1cccc(C2CC2)c1 | CC(=O)Nc1cc[c]c(C2CC2)c1 + [H] | 113.2 |
| amino | NCC(=O)Nc1cccc(C2CC2)c1 | NCC(=O)Nc1cc[c]c(C2CC2)c1 + [H] | 112.5 |
| fluoro | O=C(CF)Nc1cccc(C2CC2)c1 | O=C(CF)Nc1cc[c]c(C2CC2)c1 + [H] | 112.8 |
| methylsulfonyl | CS(=O)(=O)CC(=O)Nc1cccc(C2CC2)c1 | CS(=O)(=O)CC(=O)Nc1cc[c]c(C2CC2)c1 + [H] | 112.9 |
| bromo | O=C(CBr)Nc1cccc(C2CC2)c1 | O=C(CBr)Nc1cc[c]c(C2CC2)c1 + [H] | 113.2 |
| formyl | O=CCC(=O)Nc1cccc(C2CC2)c1 | O=CCC(=O)Nc1cc[c]c(C2CC2)c1 + [H] | 112.7 |
| acetamido | CC(=O)NCC(=O)Nc1cccc(C2CC2)c1 | CC(=O)NCC(=O)Nc1cc[c]c(C2CC2)c1 + [H] | 112.7 |
| isopropyl | CC(C)CC(=O)Nc1cccc(C2CC2)c1 | CC(C)CC(=O)Nc1cc[c]c(C2CC2)c1 + [H] | 112.8 |
| acetyl | CC(=O)CC(=O)Nc1cccc(C2CC2)c1 | CC(=O)CC(=O)Nc1cc[c]c(C2CC2)c1 + [H] | 113.1 |
| methoxy | COCC(=O)Nc1cccc(C2CC2)c1 | COCC(=O)Nc1cc[c]c(C2CC2)c1 + [H] | 112.8 |
| dimethylamino | CN(C)CC(=O)Nc1cccc(C2CC2)c1 | CN(C)CC(=O)Nc1cc[c]c(C2CC2)c1 + [H] | 112.6 |
| methylthio | CSCC(=O)Nc1cccc(C2CC2)c1 | CSCC(=O)Nc1cc[c]c(C2CC2)c1 + [H] | 113.5 |
| acetoxy | CC(=O)OCC(=O)Nc1cccc(C2CC2)c1 | CC(=O)OCC(=O)Nc1cc[c]c(C2CC2)c1 + [H] | 112.8 |
| carbamoyl | NC(=O)CC(=O)Nc1cccc(C2CC2)c1 | NC(=O)CC(=O)Nc1cc[c]c(C2CC2)c1 + [H] | 113.1 |
| carboxy | O=C(O)CC(=O)Nc1cccc(C2CC2)c1 | O=C(O)CC(=O)Nc1cc[c]c(C2CC2)c1 + [H] | 112.8 |
| ethynyl | C#CCC(=O)Nc1cccc(C2CC2)c1 | C#CCC(=O)Nc1cc[c]c(C2CC2)c1 + [H] | 112.8 |
| cyclopropyl | O=C(CC1CC1)Nc1cccc(C2CC2)c1 | O=C(CC1CC1)Nc1cc[c]c(C2CC2)c1 + [H] | 113.3 |

Deprotonation enthalpy:

| substituent | molecule | product | deprotonation enthalpy (kcal/mol) |
| --- | --- | --- | --- |
| trifluoromethyl | COC(=O)CCCC(F)(F)F | COC(=O)[CH-]CCC(F)(F)F | 363.3 |
| ethynyl | C#CCCCC(=O)OC | C#CCC[CH-]C(=O)OC | 367.3 |
| carboxy | COC(=O)CCCC(=O)O | COC(=O)[CH-]CCC(=O)O | 352.5 |
| methoxy | COCCCC(=O)OC | COCC[CH-]C(=O)OC | 369.6 |
| H | CCCC(=O)OC | CC[CH-]C(=O)OC | 372.5 |
| cyclopropyl | COC(=O)CCCC1CC1 | COC(=O)[CH-]CCC1CC1 | 371.1 |
| chloro | COC(=O)CCCCl | COC(=O)[CH-]CCCl | 363.2 |
| formyl | COC(=O)CCCC=O | COC(=O)[CH-]CCC=O | 364.6 |
| hydroxy | COC(=O)CCCO | COC(=O)[CH-]CCO | 361.8 |
| cyano | COC(=O)CCCC#N | COC(=O)[CH-]CCC#N | 360.3 |
| acetoxy | COC(=O)CCCOC(C)=O | COC(=O)[CH-]CCOC(C)=O | 366.1 |
| cyanomethyl | COC(=O)CCCCC#N | COC(=O)[CH-]CCCC#N | 360.0 |
| mercapto | COC(=O)CCCS | COC(=O)[CH-]CCS | 364.4 |
| methylthio | COC(=O)CCCSC | COC(=O)[CH-]CCSC | 366.9 |
| benzyl | COC(=O)CCCCc1ccccc1 | COC(=O)[CH-]CCCc1ccccc1 | 368.3 |
| amino | COC(=O)CCCN | COC(=O)[CH-]CCN | 368.8 |
| ethyl | CCCCCC(=O)OC | CCCC[CH-]C(=O)OC | 370.7 |
| acetamido | COC(=O)CCCNC(C)=O | COC(=O)[CH-]CCNC(C)=O | 355.8 |
| nitro | COC(=O)CCC[N+](=O)[O-] | COC(=O)[CH-]CC[N+](=O)[O-] | 358.8 |
| tert-butyl | COC(=O)CCCC(C)(C)C | COC(=O)[CH-]CCC(C)(C)C | 371.1 |
| phenyl | COC(=O)CCCc1ccccc1 | COC(=O)[CH-]CCc1ccccc1 | 368.2 |
| aminomethyl | COC(=O)CCCCN | COC(=O)[CH-]CCCN | 364.8 |
| vinyl | C=CCCCC(=O)OC | C=CCC[CH-]C(=O)OC | 369.6 |
| hydroxymethyl | COC(=O)CCCCO | COC(=O)[CH-]CCCO | 360.7 |
| methylsulfonyl | COC(=O)CCCS(C)(=O)=O | COC(=O)[CH-]CCS(C)(=O)=O | 357.8 |
| fluoro | COC(=O)CCCF | COC(=O)[CH-]CCF | 365.8 |
| isopropyl | COC(=O)CCCC(C)C | COC(=O)[CH-]CCC(C)C | 371.3 |
| bromo | COC(=O)CCCBr | COC(=O)[CH-]CCBr | 361.8 |
| methyl | CCCCC(=O)OC | CCC[CH-]C(=O)OC | 371.4 |
| acetyl | COC(=O)CCCC(C)=O | COC(=O)[CH-]CCC(C)=O | 365.2 |
| dimethylamino | COC(=O)CCCN(C)C | COC(=O)[CH-]CCN(C)C | 371.4 |
| methoxycarbonyl | COC(=O)CCCC(=O)OC | COC(=O)[CH-]CCC(=O)OC | 367.8 |

Proton affinity:

| substituent | molecule | product | proton affinity (kcal/mol) |
| --- | --- | --- | --- |
| methoxy | CNC(=O)C(N)OC | CNC(=[OH+])C(N)OC | 222.1 |
| methylsulfonyl | CNC(=O)C(N)S(C)(=O)=O | CNC(=[OH+])C(N)S(C)(=O)=O | 215.5 |
| dimethylamino | CNC(=O)C(N)N(C)C | CNC(=[OH+])C(N)N(C)C | 225.0 |
| cyano | CNC(=O)C(N)C#N | CNC(=[OH+])C(N)C#N | 209.4 |
| trimethylsilyl | CNC(=O)C(N)[Si](C)(C)C | CNC(=[OH+])C(N)[Si](C)(C)C | 226.9 |
| carboxy | CNC(=O)C(N)C(=O)O | CNC(=[OH+])C(N)C(=O)O | 214.6 |
| propynyl | CC#CC(N)C(=O)NC | CC#CC(N)C(=[OH+])NC | 224.2 |
| bromo | CNC(=O)C(N)Br | CNC(=[OH+])C(N)Br | 212.6 |
| trifluoromethyl | CNC(=O)C(N)C(F)(F)F | CNC(=[OH+])C(N)C(F)(F)F | 213.7 |
| difluoromethyl | CNC(=O)C(N)C(F)F | CNC(=[OH+])C(N)C(F)F | 214.4 |
| 4-fluorophenyl | CNC(=O)C(N)c1ccc(F)cc1 | CNC(=[OH+])C(N)c1ccc(F)cc1 | 222.7 |
| vinyl | C=CC(N)C(=O)NC | C=CC(N)C(=[OH+])NC | 222.7 |
| 4-chlorophenyl | CNC(=O)C(N)c1ccc(Cl)cc1 | CNC(=[OH+])C(N)c1ccc(Cl)cc1 | 222.4 |
| 2-oxopropyl | CNC(=O)C(N)CC(C)=O | CNC(=[OH+])C(N)CC(C)=O | 227.0 |
| methoxycarbonyl | CNC(=O)C(N)C(=O)OC | CNC(=[OH+])C(N)C(=O)OC | 222.8 |
| 4-cyanophenyl | CNC(=O)C(N)c1ccc(C#N)cc1 | CNC(=[OH+])C(N)c1ccc(C#N)cc1 | 217.6 |
| 4-methylphenyl | CNC(=O)C(N)c1ccc(C)cc1 | CNC(=[OH+])C(N)c1ccc(C)cc1 | 226.7 |
| chloro | CNC(=O)C(N)Cl | CNC(=[OH+])C(N)Cl | 213.3 |
| amino | CNC(=O)C(N)N | CNC(=[OH+])C(N)N | 222.1 |
| isopropenyl | C=C(C)C(N)C(=O)NC | C=C(C)C(N)C(=[OH+])NC | 223.8 |
| phenoxy | CNC(=O)C(N)Oc1ccccc1 | CNC(=[OH+])C(N)Oc1ccccc1 | 220.6 |
| 2-furyl | CNC(=O)C(N)c1ccco1 | CNC(=[OH+])C(N)c1ccco1 | 224.2 |
| 2-hydroxyethyl | CNC(=O)C(N)CCO | CNC(=[OH+])C(N)CCO | 228.7 |
| benzyl | CNC(=O)C(N)Cc1ccccc1 | CNC(=[OH+])C(N)Cc1ccccc1 | 225.6 |
| 4-pyridyl | CNC(=O)C(N)c1ccncc1 | CNC(=[OH+])C(N)c1ccncc1 | 219.5 |
| propargyl | C#CCC(N)C(=O)NC | C#CCC(N)C(=[OH+])NC | 220.7 |
| silyl | CNC(=O)C(N)[SiH3] | CNC(=[OH+])C(N)[SiH3] | 221.7 |
| 4-methoxyphenyl | CNC(=O)C(N)c1ccc(OC)cc1 | CNC(=[OH+])C(N)c1ccc(OC)cc1 | 227.7 |
| tert-butyl | CNC(=O)C(N)C(C)(C)C | CNC(=[OH+])C(N)C(C)(C)C | 224.6 |
| formyl | CNC(=O)C(N)C=O | CNC(=[OH+])C(N)C=O | 214.5 |
| acetamido | CNC(=O)C(N)NC(C)=O | CNC(=[OH+])C(N)NC(C)=O | 222.8 |
| trifluoromethoxy | CNC(=O)C(N)OC(F)(F)F | CNC(=[OH+])C(N)OC(F)(F)F | 212.7 |
| isopropyl | CNC(=O)C(N)C(C)C | CNC(=[OH+])C(N)C(C)C | 223.8 |
| fluoro | CNC(=O)C(N)F | CNC(=[OH+])C(N)F | 213.5 |
| ethynyl | C#CC(N)C(=O)NC | C#CC(N)C(=[OH+])NC | 220.4 |
| 2-thienyl | CNC(=O)C(N)c1cccs1 | CNC(=[OH+])C(N)c1cccs1 | 223.3 |
| H | CNC(=O)CN | CNC(=[OH+])CN | 220.7 |
| methylthio | CNC(=O)C(N)SC | CNC(=[OH+])C(N)SC | 220.9 |
| ethyl | CCC(N)C(=O)NC | CCC(N)C(=[OH+])NC | 223.1 |
| carbamoyl | CNC(=O)C(N)C(N)=O | CNC(=[OH+])C(N)C(N)=O | 219.0 |